Reaction enthalpies from bond strengths (computed, isolated molecules, 298.15 K, bond dissociation enthalpies in kJ/mol, machine-learned potential, ±1.9 kJ/mol)

CC(C)C(C)CN + hydrogen fluoride (F) -> NF + CC(C)C(C)C; broken N-C in CC(C)C(C)CN 355.1, F-H in hydrogen fluoride (F) 570.3; formed N-F in NF 291.8, C-H in CC(C)C(C)C 423.5; ΔH 925.4 - 715.3 = 210.1 kJ/mol